# Reaction enthalpies from bond strengths, computed (gas phase, 298.15 K, bond dissociation enthalpies in kcal/mol, ±0.5 kcal/mol)

Clc1noc(Br)n1 + C → CBr + Clc1ncon1
Broken: Br-C in Clc1noc(Br)n1 84.0, C-H in C 104.7
Formed: Br-C in CBr 70.2, C-H in Clc1ncon1 119.5
ΔH = 188.7 - 189.7 = -1.0 kcal/mol

N#CCF + F → FF + CC#N
Broken: F-C in N#CCF 98.7, F-H in F 136.3
Formed: F-F in FF 38.3, C-H in CC#N 96.3
ΔH = 235.0 - 134.6 = 100.4 kcal/mol

CC(=O)NC=CC(C=O)c1ccccc1 + N → CC(=O)NC=CN + O=CCc1ccccc1
Broken: C-C in CC(=O)NC=CC(C=O)c1ccccc1 86.3, N-H in N 107.2
Formed: C-N in CC(=O)NC=CN 102.7, C-H in O=CCc1ccccc1 82.6
ΔH = 193.5 - 185.3 = 8.2 kcal/mol